**Reaction energies (calculated, gas phase, 298.15 K, machine-learned potential, ±3 kJ/mol)**

reaction: ΔH (kJ/mol) | Gibbs energy of reaction (kJ/mol)
- N#Cc1ccc(Cl)cc1C#N + hydrogen chloride, Cl ⇌ N#Cc1ccccc1C#N + chlorine, ClCl: 114.9 | 114.8
- N#Cc1cccc(Cl)c1C#N + hydrogen chloride, Cl ⇌ N#Cc1ccccc1C#N + chlorine, ClCl: 109.8 | 109.4
- CNC(=O)c1ccccc1C#N + water, O ⇌ N#Cc1ccccc1C(=O)O + methylamine, CN: 38.6 | 35.1
- N#Cc1cc(Cl)ccc1C(=O)O + hydrogen chloride, Cl ⇌ N#Cc1ccccc1C(=O)O + chlorine, ClCl: 116.4 | 114.7
- N#Cc1ccc([N+](=O)[O-])cc1C(F)(F)F + water, O ⇌ N#Cc1ccccc1C(F)(F)F + nitric acid, O[N+](=O)[O-]: 110.2 | 104.4
- Cc1ccccc1C#N + fluoroform, FC(F)F ⇌ N#Cc1ccccc1C(F)(F)F + methane, C: -0.7 | 8.8